Conformers, calculated (gas phase, atoms numbered as in the SMILES, hydrogens last, machine-learned potential, ±0.1 kcal/mol):

O=C(/C=C\C1CCC1)OCBr

| conformer | shape | ΔE (kcal/mol) |
| --- | --- | --- |
| 1 | O1-C2-C3-C4 5°; C3-C4-C5-C6 157°; O1-C2-O9-C10 3°; C2-O9-C10-Br11 84° | 0.00 |
| 2 | O1-C2-C3-C4 156°; C3-C4-C5-C6 -154°; O1-C2-O9-C10 -7°; C2-O9-C10-Br11 -87° | 1.34 |
| 3 | O1-C2-C3-C4 3°; C3-C4-C5-C6 127°; O1-C2-O9-C10 -1°; C2-O9-C10-Br11 -175° | 1.94 |
| 4 | O1-C2-C3-C4 -168°; C3-C4-C5-C6 -94°; O1-C2-O9-C10 0°; C2-O9-C10-Br11 -174° | 2.93 |
| 5 | O1-C2-C3-C4 -5°; C3-C4-C5-C6 -176°; O1-C2-O9-C10 0°; C2-O9-C10-Br11 -175° | 3.38 |

O=C(/C=C\C1CCC1)OCCc1ccccc1

| conformer | shape | ΔE (kcal/mol) |
| --- | --- | --- |
| 1 | O1-C2-C3-C4 156°; C3-C4-C5-C6 -152°; O1-C2-O9-C10 -6°; C2-O9-C10-C11 -75°; O9-C10-C11-C12 -48° | 0.00 |
| 2 | O1-C2-C3-C4 4°; C3-C4-C5-C6 -174°; O1-C2-O9-C10 -7°; C2-O9-C10-C11 -101°; O9-C10-C11-C12 61° | 0.74 |
| 3 | O1-C2-C3-C4 -7°; C3-C4-C5-C6 -165°; O1-C2-O9-C10 0°; C2-O9-C10-C11 83°; O9-C10-C11-C12 -179° | 0.75 |
| 4 | O1-C2-C3-C4 -5°; C3-C4-C5-C6 121°; O1-C2-O9-C10 0°; C2-O9-C10-C11 179°; O9-C10-C11-C12 180° | 1.07 |
| 5 | O1-C2-C3-C4 1°; C3-C4-C5-C6 81°; O1-C2-O9-C10 -4°; C2-O9-C10-C11 -74°; O9-C10-C11-C12 -51° | 1.22 |

O=C(/C=C/C1CCC1)OC[N+](=O)[O-]

| conformer | shape | ΔE (kcal/mol) |
| --- | --- | --- |
| 1 | O1-C2-C3-C4 1°; C3-C4-C5-C6 -129°; O1-C2-O9-C10 -4°; C2-O9-C10-N11 -79°; O9-C10-N11-O12 2° | 0.00 |
| 2 | O1-C2-C3-C4 0°; C3-C4-C5-C6 -116°; O1-C2-O9-C10 -4°; C2-O9-C10-N11 -79°; O9-C10-N11-O12 1° | 0.13 |
| 3 | O1-C2-C3-C4 2°; C3-C4-C5-C6 10°; O1-C2-O9-C10 -5°; C2-O9-C10-N11 -79°; O9-C10-N11-O12 2° | 0.19 |
| 4 | O1-C2-C3-C4 177°; C3-C4-C5-C6 -128°; O1-C2-O9-C10 -4°; C2-O9-C10-N11 -80°; O9-C10-N11-O12 -177° | 0.44 |